Conformers, calculated (isolated molecules, atoms numbered as in the SMILES, hydrogens last, from a machine-learned potential, ±0.4 kJ/mol):

C[C@@H](/C=N/O)Oc1cccc2nnccc12:

| conformer | shape | ΔE (kJ/mol) |
| --- | --- | --- |
| 1 | C1-C2-C3-N4 -116°; C3-N4-O5-H22 179°; C1-C2-O6-C7 165°; C2-O6-C7-C8 0° | 0.00 |
| 2 | C1-C2-C3-N4 -10°; C3-N4-O5-H22 -179°; C1-C2-O6-C7 81°; C2-O6-C7-C8 -1° | 7.83 |

C[C@@H](/C=N\O)Oc1cccc2nnccc12:

| conformer | shape | ΔE (kJ/mol) |
| --- | --- | --- |
| 1 | C1-C2-C3-N4 -84°; C3-N4-O5-H22 -179°; C1-C2-O6-C7 168°; C2-O6-C7-C8 0° | 0.00 |
| 2 | C1-C2-C3-N4 -99°; C3-N4-O5-H22 -179°; C1-C2-O6-C7 168°; C2-O6-C7-C8 0° | 0.20 |
| 3 | C1-C2-C3-N4 -79°; C3-N4-O5-H22 -177°; C1-C2-O6-C7 80°; C2-O6-C7-C8 2° | 5.81 |

O=C(N[C@@H](CO)[N+](=O)[O-])c1ccccc1:

| conformer | shape | ΔE (kJ/mol) |
| --- | --- | --- |
| 1 | O1-C2-N3-C4 -7°; C2-N3-C4-C5 175°; N3-C4-C5-O6 47°; C4-C5-O6-H20 69°; N3-C4-N7-O8 -29° | 0.00 |
| 2 | O1-C2-N3-C4 -9°; C2-N3-C4-C5 163°; N3-C4-C5-O6 51°; C4-C5-O6-H20 167°; N3-C4-N7-O8 -6° | 3.84 |
| 3 | O1-C2-N3-C4 -4°; C2-N3-C4-C5 88°; N3-C4-C5-O6 -51°; C4-C5-O6-H20 -31°; N3-C4-N7-O8 -23°; hydrogen bond O6-H···O1 2.07 Å | 13.45 |
| 4 | O1-C2-N3-C4 -8°; C2-N3-C4-C5 90°; N3-C4-C5-O6 -167°; C4-C5-O6-H20 -55°; N3-C4-N7-O8 -2°; hydrogen bond O6-H···O9 2.11 Å | 13.83 |
| 5 | O1-C2-N3-C4 -4°; C2-N3-C4-C5 171°; N3-C4-C5-O6 -60°; C4-C5-O6-H20 -168°; N3-C4-N7-O8 161° | 16.55 |

Nc1ccc(/C=C(\O)Cc2ccc(Cl)cc2)cc1:

| conformer | shape | ΔE (kJ/mol) |
| --- | --- | --- |
| 1 | H19-N1-C2-C3 -157°; C4-C5-C6-C7 137°; C6-C7-O8-H24 -6°; C6-C7-C9-C10 -1°; C7-C9-C10-C11 91° | 0.00 |
| 2 | H19-N1-C2-C3 156°; C4-C5-C6-C7 -45°; C6-C7-O8-H24 -5°; C6-C7-C9-C10 -113°; C7-C9-C10-C11 -121° | 1.42 |
| 3 | H19-N1-C2-C3 26°; C4-C5-C6-C7 136°; C6-C7-O8-H24 -8°; C6-C7-C9-C10 110°; C7-C9-C10-C11 89° | 1.50 |
| 4 | H19-N1-C2-C3 27°; C4-C5-C6-C7 44°; C6-C7-O8-H24 7°; C6-C7-C9-C10 -114°; C7-C9-C10-C11 -100° | 1.58 |
| 5 | H19-N1-C2-C3 27°; C4-C5-C6-C7 174°; C6-C7-O8-H24 -164°; C6-C7-C9-C10 127°; C7-C9-C10-C11 -55° | 3.85 |

CNC(=O)COS(=O)(=O)O:

| conformer | shape | ΔE (kJ/mol) |
| --- | --- | --- |
| 1 | C1-N2-C3-O4 2°; N2-C3-C5-O6 -157°; C3-C5-O6-S7 -80°; C5-O6-S7-O8 -22°; O6-S7-O10-H17 -48°; hydrogen bond O10-H···O4 1.65 Å | 0.00 |
| 2 | C1-N2-C3-O4 2°; N2-C3-C5-O6 -157°; C3-C5-O6-S7 -81°; C5-O6-S7-O8 -22°; O6-S7-O10-H17 -47°; hydrogen bond O10-H···O4 1.64 Å | 0.30 |
| 3 | C1-N2-C3-O4 179°; N2-C3-C5-O6 -174°; C3-C5-O6-S7 -72°; C5-O6-S7-O8 -18°; O6-S7-O10-H17 -49°; hydrogen bond O10-H···O4 1.66 Å | 8.67 |

17
CNC(=O)COS(=O)(=O)O conformer 1, 0.00 kJ/mol
C 1.6426 -2.1259 1.0430
N 1.2432 -0.7302 1.0704
C 0.2218 -0.2866 0.3285
O -0.4390 -1.0410 -0.3810
C -0.0179 1.2135 0.3861
O -1.3521 1.5550 0.0506
S -1.7490 1.6063 -1.5001
O -0.5444 1.7853 -2.2333
O -2.8191 2.5147 -1.6017
O -2.3123 0.1853 -1.7167
H 2.6021 -2.2224 1.5401
H 0.9073 -2.7492 1.5469
H 1.7302 -2.4598 0.0130
H 1.7229 -0.0891 1.6746
H 0.1332 1.5875 1.3963
H 0.6798 1.7026 -0.2937
H -1.6493 -0.4460 -1.3230

17
CNC(=O)COS(=O)(=O)O conformer 2, 0.30 kJ/mol
C 0.5057 2.5168 1.3446
N -0.4193 1.5782 0.7362
C -0.0399 0.3586 0.3325
O 1.1054 -0.0597 0.4799
C -1.1199 -0.4435 -0.3770
O -0.8732 -1.8382 -0.3205
S 0.1752 -2.4611 -1.3589
O 0.2622 -1.5606 -2.4553
O -0.1990 -3.8062 -1.5349
O 1.4765 -2.4357 -0.5283
H 0.2541 3.5250 1.0292
H 0.4705 2.4569 2.4306
H 1.5089 2.2711 1.0127
H -1.3839 1.8370 0.6367
H -2.0849 -0.2987 0.1038
H -1.1732 -0.1107 -1.4138
H 1.5348 -1.5292 -0.1175

17
CNC(=O)COS(=O)(=O)O conformer 3, 8.67 kJ/mol
C 1.1680 -0.2149 2.3214
N 0.0265 -0.8180 1.6584
C -0.5177 -0.4086 0.5031
O -1.4780 -0.9859 0.0016
C 0.1364 0.8090 -0.1302
O -0.5593 1.2694 -1.2741
S -0.4758 0.3796 -2.6017
O 0.6341 -0.4951 -2.4405
O -0.5647 1.2680 -3.6894
O -1.8052 -0.4012 -2.5203
H 1.4015 -0.8087 3.1986
H 0.9509 0.8012 2.6476
H 2.0445 -0.2044 1.6760
H -0.3981 -1.6387 2.0556
H 1.1710 0.5744 -0.3799
H 0.1187 1.6421 0.5702
H -1.8528 -0.7682 -1.5963

Cc1ccc(N[C@@H]2[C@@H](Cl)CNCC[C@H]2N[C@@H]2CC[C@@H]2O)cc1:

| conformer | shape | ΔE (kJ/mol) |
| --- | --- | --- |
| 1 | C4-C5-N6-C7 33°; C5-N6-C7-C8 -171°; C13-C14-N15-C16 -59°; C14-N15-C16-C17 -56°; C18-C19-O20-H46 -113°; hydrogen bond O20-H···N15 2.06 Å | 0.00 |
| 2 | C4-C5-N6-C7 142°; C5-N6-C7-C8 -119°; C13-C14-N15-C16 -64°; C14-N15-C16-C17 -158°; C18-C19-O20-H46 -110°; hydrogen bond O20-H···N15 2.02 Å | 0.27 |
| 3 | C4-C5-N6-C7 -26°; C5-N6-C7-C8 -62°; C13-C14-N15-C16 -69°; C14-N15-C16-C17 -156°; C18-C19-O20-H46 -113°; hydrogen bond O20-H···N15 2.03 Å | 8.76 |
| 4 | C4-C5-N6-C7 66°; C5-N6-C7-C8 -167°; C13-C14-N15-C16 -159°; C14-N15-C16-C17 172°; C18-C19-O20-H46 168° | 9.41 |
| 5 | C4-C5-N6-C7 -156°; C5-N6-C7-C8 53°; C13-C14-N15-C16 -162°; C14-N15-C16-C17 -167°; C18-C19-O20-H46 -63°; hydrogen bond O20-H···N15 2.23 Å | 10.92 |